**Computed conformers (gas phase, atoms numbered as in the SMILES, hydrogens last, ±0.004 eV)**

CCC[C@H](Cl)C(C)(C)C

conformer,shape,relative energy (eV)
1,C1-C2-C3-C4 -176°; C2-C3-C4-Cl5 -65°; C3-C4-C6-C7 59°,0.000
2,C1-C2-C3-C4 -58°; C2-C3-C4-Cl5 -59°; C3-C4-C6-C7 -61°,0.011
3,C1-C2-C3-C4 -168°; C2-C3-C4-Cl5 67°; C3-C4-C6-C7 -164°,0.095
4,C1-C2-C3-C4 65°; C2-C3-C4-Cl5 -90°; C3-C4-C6-C7 -65°,0.100

CCC(=O)C(C)(C)C

conformer,shape,relative energy (eV)
1,C1-C2-C3-O4 -12°; C2-C3-C5-C6 41°,0.000
2,C1-C2-C3-O4 -98°; C2-C3-C5-C6 -102°,0.093